Bond lengths and angles (computed, gas phase, atoms numbered as in the SMILES, hydrogens last)

C[Si](C)(CCl)c1cnon1:

bond: length (Å)
C1-Si2: 1.856
Si2-C3: 1.855
Si2-C4: 1.882
C4-Cl5: 1.796
Si2-C6: 1.875
C6:C7: 1.429
C7:N8: 1.301
N8:O9: 1.366
O9:N10: 1.372
N10:C6: 1.310
C1-H11: 1.091
C1-H12: 1.089
C1-H13: 1.090
C3-H14: 1.090
C3-H15: 1.091
C3-H16: 1.090
C4-H17: 1.088
C4-H18: 1.088
C7-H19: 1.075

angle: value (degrees)
C1-Si2-C3: 112.8
C1-Si2-C4: 109.8
C1-Si2-C6: 109.6
C3-Si2-C4: 109.5
C3-Si2-C6: 108.2
C4-Si2-C6: 106.9
Si2-C4-Cl5: 110.4
Si2-C6-C7: 133.1
Si2-C6-N10: 119.9
C7-C6-N10: 107.1
C6-C7-N8: 109.7
C7-N8-O9: 105.7
N8-O9-N10: 110.8
O9-N10-C6: 106.7

C[Si](C)(CF)[C@H](C[C@H]1CCN[C@H]1CN)[C@H]1COC[C@@H]1Cl:

bond: length (Å)
C1-Si2: 1.865
Si2-C3: 1.871
Si2-C4: 1.893
C4-F5: 1.406
Si2-C6: 1.884
C6-C7: 1.542
C7-C8: 1.530
C8-C9: 1.552
C9-C10: 1.535
C10-N11: 1.458
N11-C12: 1.456
C12-C13: 1.513
C13-N14: 1.464
C6-C15: 1.536
C15-C16: 1.542
C16-O17: 1.432
O17-C18: 1.415
C18-C19: 1.515
C19-Cl20: 1.778
C12-C8: 1.539
C19-C15: 1.529
C1-H21: 1.090
C1-H22: 1.091
C1-H23: 1.091
C3-H24: 1.091
C3-H25: 1.092
C3-H26: 1.090
C4-H27: 1.093
C4-H28: 1.093
C6-H29: 1.097
C7-H30: 1.094
C7-H31: 1.095
C8-H32: 1.090
C9-H33: 1.088
C9-H34: 1.090
C10-H35: 1.099
C10-H36: 1.088
N11-H37: 1.011
C12-H38: 1.106
C13-H39: 1.098
C13-H40: 1.089
N14-H41: 1.012
N14-H42: 1.010
C15-H43: 1.093
C16-H44: 1.092
C16-H45: 1.089
C18-H46: 1.096
C18-H47: 1.086
C19-H48: 1.087

angle: value (degrees)
C1-Si2-C3: 110.7
C1-Si2-C4: 108.3
C1-Si2-C6: 110.4
C3-Si2-C4: 105.7
C3-Si2-C6: 112.2
C4-Si2-C6: 109.5
Si2-C4-F5: 110.6
Si2-C6-C7: 112.7
Si2-C6-C15: 111.4
C7-C6-C15: 113.0
C6-C7-C8: 113.4
C7-C8-C9: 112.0
C7-C8-C12: 112.7
C9-C8-C12: 102.6